**Effects of one substituent, calculated (gas phase, 298.15 K)**

Addition of methanol to the carbonyl group with CO (±4 kJ/mol):

substituent: molecule | product | reaction enthalpy (kJ/mol)
- carboxy: CC(=O)Oc1cccc(C(=O)CC(=O)O)c1 | COC(O)(CC(=O)O)c1cccc(OC(C)=O)c1 | -51.2
- mercapto: CC(=O)Oc1cccc(C(=O)CS)c1 | COC(O)(CS)c1cccc(OC(C)=O)c1 | -48.5
- carbamoyl: CC(=O)Oc1cccc(C(=O)CC(N)=O)c1 | COC(O)(CC(N)=O)c1cccc(OC(C)=O)c1 | -46.6
- acetamido: CC(=O)NCC(=O)c1cccc(OC(C)=O)c1 | COC(O)(CNC(C)=O)c1cccc(OC(C)=O)c1 | -44.8
- methoxycarbonyl: COC(=O)CC(=O)c1cccc(OC(C)=O)c1 | COC(=O)CC(O)(OC)c1cccc(OC(C)=O)c1 | -43.1
- methylthio: CSCC(=O)c1cccc(OC(C)=O)c1 | COC(O)(CSC)c1cccc(OC(C)=O)c1 | -42.7
- trifluoromethyl: CC(=O)Oc1cccc(C(=O)CC(F)(F)F)c1 | COC(O)(CC(F)(F)F)c1cccc(OC(C)=O)c1 | -40.0
- cyclopropyl: CC(=O)Oc1cccc(C(=O)CC2CC2)c1 | COC(O)(CC1CC1)c1cccc(OC(C)=O)c1 | -37.6
- hydroxymethyl: CC(=O)Oc1cccc(C(=O)CCO)c1 | COC(O)(CCO)c1cccc(OC(C)=O)c1 | -34.7
- aminomethyl: CC(=O)Oc1cccc(C(=O)CCN)c1 | COC(O)(CCN)c1cccc(OC(C)=O)c1 | -33.7
- ethyl: CCCC(=O)c1cccc(OC(C)=O)c1 | CCCC(O)(OC)c1cccc(OC(C)=O)c1 | -31.6
- H: CC(=O)Oc1cccc(C(C)=O)c1 | COC(C)(O)c1cccc(OC(C)=O)c1 | -31.1

Bond dissociation enthalpy (±1.8 kJ/mol):

substituent: molecule | product | bond dissociation enthalpy (kJ/mol)
- methoxycarbonyl: COC(=O)COCO | COC(=O)CO[CH]O + [H] | 399.8
- acetamido: CC(=O)NCOCO | CC(=O)NCO[CH]O + [H] | 400.7
- isopropyl: CC(C)COCO | CC(C)CO[CH]O + [H] | 402.2
- methyl: CCOCO | CCO[CH]O + [H] | 402.3
- tert-butyl: CC(C)(C)COCO | CC(C)(C)CO[CH]O + [H] | 402.4
- H: COCO | CO[CH]O + [H] | 402.5
- cyclopropyl: OCOCC1CC1 | O[CH]OCC1CC1 + [H] | 402.5
- methylsulfonyl: CS(=O)(=O)COCO | CS(=O)(=O)CO[CH]O + [H] | 405.3
- vinyl: C=CCOCO | C=CCO[CH]O + [H] | 406.5
- hydroxymethyl: OCCOCO | O[CH]OCCO + [H] | 407.4
- carbamoyl: NC(=O)COCO | NC(=O)CO[CH]O + [H] | 408.4
- bromo: OCOCBr | O[CH]OCBr + [H] | 410.5